## Conformers, computed (isolated molecules, atoms numbered as in the SMILES, hydrogens last, ±0.4 kJ/mol)

### Nc1ccc(COCOCCF)cc1

conformer: shape, energy above the lowest (kJ/mol)
1: H15-N1-C2-C3 -27°; C4-C5-C6-O7 -110°; C5-C6-O7-C8 91°; C6-O7-C8-O9 -64°; O7-C8-O9-C10 -65°, 0.00
2: H15-N1-C2-C3 157°; C4-C5-C6-O7 -68°; C5-C6-O7-C8 -59°; C6-O7-C8-O9 -59°; O7-C8-O9-C10 -63°, 0.16
3: H15-N1-C2-C3 27°; C4-C5-C6-O7 89°; C5-C6-O7-C8 -169°; C6-O7-C8-O9 66°; O7-C8-O9-C10 65°, 2.85
4: H15-N1-C2-C3 27°; C4-C5-C6-O7 64°; C5-C6-O7-C8 63°; C6-O7-C8-O9 65°; O7-C8-O9-C10 65°, 3.60
5: H15-N1-C2-C3 26°; C4-C5-C6-O7 101°; C5-C6-O7-C8 -172°; C6-O7-C8-O9 67°; O7-C8-O9-C10 70°, 3.61

### CC(=O)CCC[C@@H](O)Cl

1: C1-C2-C4-C5 -176°; C2-C4-C5-C6 66°; C4-C5-C6-C7 -137°; C5-C6-C7-O8 54°; C6-C7-O8-H20 26°; hydrogen bond O8-H···O3 1.98 Å, 0.00
2: C1-C2-C4-C5 178°; C2-C4-C5-C6 68°; C4-C5-C6-C7 -137°; C5-C6-C7-O8 55°; C6-C7-O8-H20 26°; hydrogen bond O8-H···O3 1.99 Å, 0.01
3: C1-C2-C4-C5 -163°; C2-C4-C5-C6 82°; C4-C5-C6-C7 -60°; C5-C6-C7-O8 76°; C6-C7-O8-H20 -174°, 1.32
4: C1-C2-C4-C5 173°; C2-C4-C5-C6 -71°; C4-C5-C6-C7 177°; C5-C6-C7-O8 63°; C6-C7-O8-H20 -178°, 3.66
5: C1-C2-C4-C5 176°; C2-C4-C5-C6 180°; C4-C5-C6-C7 180°; C5-C6-C7-O8 174°; C6-C7-O8-H20 180°, 6.26

### O=C(O)N1CC[C@@H](Br)CC1=O

1: O1-C2-O3-H12 -178°; O1-C2-N4-C5 3°; hydrogen bond O3-H···O11 1.59 Å, 0.00
2: O1-C2-O3-H12 179°; O1-C2-N4-C5 -1°; hydrogen bond O3-H···O11 1.60 Å, 1.26
3: O1-C2-O3-H12 179°; O1-C2-N4-C5 -2°; hydrogen bond O3-H···O11 1.63 Å, 8.51
4: O1-C2-O3-H12 180°; O1-C2-N4-C5 0°; hydrogen bond O3-H···O11 1.64 Å, 10.94
5: O1-C2-O3-H12 3°; O1-C2-N4-C5 7°, 33.87

### CC(C)[C@@H]1C=CCC[C@H]1c1ccc(C#N)cc1

1: C1-C2-C4-C5 -69°; C8-C9-C10-C11 61°, 0.00
2: C1-C2-C4-C5 -162°; C8-C9-C10-C11 66°, 4.37
3: C1-C2-C4-C5 -164°; C8-C9-C10-C11 89°, 6.37
4: C1-C2-C4-C5 -39°; C8-C9-C10-C11 100°, 6.41

### NC/N=C/c1ccco1

1: H10-N1-C2-N3 -59°; N1-C2-N3-C4 128°; N3-C4-C5-C6 -179°, 0.00
2: H10-N1-C2-N3 -58°; N1-C2-N3-C4 180°; N3-C4-C5-C6 0°, 3.38
3: H10-N1-C2-N3 -174°; N1-C2-N3-C4 -122°; N3-C4-C5-C6 0°, 7.63
4: H10-N1-C2-N3 -171°; N1-C2-N3-C4 -120°; N3-C4-C5-C6 -179°, 10.54

### NC/N=C\c1ccco1

1: H10-N1-C2-N3 58°; N1-C2-N3-C4 -180°; N3-C4-C5-C6 0°, 0.00
2: H10-N1-C2-N3 58°; N1-C2-N3-C4 -180°; N3-C4-C5-C6 -180°, 3.00
3: H10-N1-C2-N3 66°; N1-C2-N3-C4 83°; N3-C4-C5-C6 -11°, 6.77
4: H10-N1-C2-N3 54°; N1-C2-N3-C4 83°; N3-C4-C5-C6 173°, 7.35
5: H10-N1-C2-N3 -50°; N1-C2-N3-C4 -172°; N3-C4-C5-C6 -4°, 10.96